Conformers (calculated, isolated molecules, atoms numbered as in the SMILES, hydrogens last, ±0.1 kcal/mol)

C[C@@]12CCC[C@H](SCO)[C@@H]1NCC2

conformer,shape,relative energy (kcal/mol)
1,C5-C6-S7-C8 -34°; C6-S7-C8-O9 -71°; S7-C8-O9-H26 42°; C1 on C2 axial; C13 on C2 equatorial; S7 on C6 equatorial; N11 on C10 axial; hydrogen bond O9-H···N11 1.89 Å,0.00
2,C5-C6-S7-C8 -167°; C6-S7-C8-O9 86°; S7-C8-O9-H26 -41°; C1 on C2 axial; C13 on C2 equatorial; S7 on C6 equatorial; N11 on C10 axial; hydrogen bond O9-H···N11 1.87 Å,0.07
3,C5-C6-S7-C8 153°; C6-S7-C8-O9 -67°; S7-C8-O9-H26 -51°; C1 on C2 axial; C13 on C2 equatorial; S7 on C6 equatorial; N11 on C10 axial,2.59
4,C5-C6-S7-C8 86°; C6-S7-C8-O9 67°; S7-C8-O9-H26 51°; C1 on C2 axial; C13 on C2 equatorial; S7 on C6 equatorial; N11 on C10 axial,2.91
5,C5-C6-S7-C8 -32°; C6-S7-C8-O9 -72°; S7-C8-O9-H26 38°; hydrogen bond O9-H···N11 1.85 Å,2.97

C[C@@]12CCC[C@H](SCO)[C@H]1NCC2

conformer,shape,relative energy (kcal/mol)
1,C5-C6-S7-C8 172°; C6-S7-C8-O9 87°; S7-C8-O9-H26 -61°; C1 on C2 axial; C13 on C2 equatorial; S7 on C6 equatorial; N11 on C10 equatorial; hydrogen bond O9-H···N11 1.86 Å,0.00
2,C5-C6-S7-C8 -83°; C6-S7-C8-O9 -85°; S7-C8-O9-H26 41°; C1 on C2 axial; C13 on C2 equatorial; S7 on C6 equatorial; N11 on C10 equatorial; hydrogen bond O9-H···N11 1.86 Å,0.34
3,C5-C6-S7-C8 171°; C6-S7-C8-O9 -57°; S7-C8-O9-H26 -55°; C1 on C2 axial; C13 on C2 equatorial; S7 on C6 equatorial; N11 on C10 equatorial,3.86
4,C5-C6-S7-C8 173°; C6-S7-C8-O9 80°; S7-C8-O9-H26 -69°; hydrogen bond O9-H···N11 1.85 Å,4.55
5,C5-C6-S7-C8 141°; C6-S7-C8-O9 74°; S7-C8-O9-H26 -52°; hydrogen bond O9-H···N11 1.95 Å,6.30

C[C@@]12CCC[C@@]1(OC(F)(F)F)CCCS2

conformer,shape,relative energy (kcal/mol)
1,C5-C6-O7-C8 46°; C6-O7-C8-F9 -80°; C1 on C2 axial; C3 on C2 equatorial; C5 on C6 equatorial; O7 on C6 axial,0.00
2,C5-C6-O7-C8 80°; C6-O7-C8-F9 -158°; C1 on C2 axial; C3 on C2 equatorial; C5 on C6 equatorial; O7 on C6 axial,1.28
3,C5-C6-O7-C8 43°; C6-O7-C8-F9 -80°,3.94
4,C5-C6-O7-C8 -50°; C6-O7-C8-F9 41°; C1 on C2 axial; C3 on C2 equatorial; C5 on C6 equatorial; O7 on C6 axial,5.92

C[C@@]12CCC[C@@H]1[C@@H](N)CCO[C@H]2S(N)(=O)=O

conformer,shape,relative energy (kcal/mol)
1,C6-C7-N8-H28 62°; O11-C12-S13-N14 -55°; C12-S13-N14-H35 -137°,0.00
2,C6-C7-N8-H28 -178°; O11-C12-S13-N14 47°; C12-S13-N14-H35 -89°,0.32
3,C6-C7-N8-H28 -166°; O11-C12-S13-N14 40°; C12-S13-N14-H35 72°; hydrogen bond N8-H···O11 2.27 Å,1.04
4,C6-C7-N8-H28 -61°; O11-C12-S13-N14 -58°; C12-S13-N14-H35 -132°,1.12
5,C6-C7-N8-H28 60°; O11-C12-S13-N14 46°; C12-S13-N14-H35 133°,1.80

C[C@@]12CCC[C@@H]1[C@H](N)CCO[C@H]2S(N)(=O)=O

conformer,shape,relative energy (kcal/mol)
1,C6-C7-N8-H28 174°; O11-C12-S13-N14 41°; C12-S13-N14-H35 70°,0.00
2,C6-C7-N8-H28 172°; O11-C12-S13-N14 -62°; C12-S13-N14-H35 106°,0.56
3,C6-C7-N8-H28 57°; O11-C12-S13-N14 47°; C12-S13-N14-H35 137°,1.18
4,C6-C7-N8-H28 60°; O11-C12-S13-N14 42°; C12-S13-N14-H35 72°,2.78
5,C6-C7-N8-H28 -91°; O11-C12-S13-N14 -61°; C12-S13-N14-H35 104°,3.21

C[C@@]12CCC[C@@H]1C[C@@H]1[C@@H](C(F)F)O[C@H](Cl)N[C@@H]1C2

conformer,shape,relative energy (kcal/mol)
1,C8-C9-C10-F11 52°,0.00
2,C8-C9-C10-F11 51°,0.17
3,C8-C9-C10-F11 -178°,1.62
4,C8-C9-C10-F11 64°,1.76
5,C8-C9-C10-F11 -63°; C1 on C2 equatorial; C3 on C2 axial; C5 on C6 equatorial; C9 on C8 equatorial; N16 on C17 axial; C7 on C8 axial; C10 on C9 axial; Cl15 on C14 equatorial; C18 on C17 equatorial,2.45